# Calculated vibrations of C=C[C@H](OC(=O)C[S@@](C)=O)SC, C7H12O3S2 (isolated molecules, harmonic)

Harmonic vibrations (cm^-1): 33, 58, 80, 86, 94, 126, 154, 163, 187, 231, 235, 242, 277, 323, 341, 387, 407, 444, 559, 577, 629, 686, 700, 723, 784, 808, 875, 930, 949, 958, 965, 1000, 1002, 1004, 1015, 1036, 1103, 1126, 1161, 1232, 1272, 1299, 1321, 1345, 1359, 1365, 1445, 1448, 1452, 1474, 1480, 1501, 1691, 1786, 3040, 3049, 3087, 3094, 3147, 3148, 3155, 3159, 3161, 3161, 3182, 3257
Zero-point energy: 116.6 kcal/mol
Entropy at 298.15 K (vibrations below 60 cm^-1 counted as 60): 504.3 J/(mol K)
Rotational constants (GHz): 1.051, 0.508, 0.483